# Reaction enthalpies from bond strengths, calculated (isolated molecules, 298.15 K, bond dissociation enthalpies in kJ/mol, from a machine-learned potential, ±2 kJ/mol)

[N-]=[N+]=CC(=O)CB(O)O + ClCl (chlorine) → O=C(Cl)CB(O)O + [N-]=[N+]=CCl: ΔH -49 kJ/mol
  broken: C-C in [N-]=[N+]=CC(=O)CB(O)O 369, Cl-Cl in ClCl (chlorine) 242
  formed: C-Cl in O=C(Cl)CB(O)O 353, C-Cl in [N-]=[N+]=CCl 307